Computed vibrations (isolated molecules, harmonic):

**C[C@@H]1[C@@H](S[C@@H](C)C(=O)CN(C)C)CCC[C@@H]1C(N)=O, C14H26N2O2S**

Harmonic vibrations (cm^-1): 17, 17, 30, 42, 56, 76, 93, 115, 129, 143, 156, 184, 195, 207, 221, 233, 243, 257, 263, 276, 280, 315, 333, 359, 384, 387, 395, 415, 430, 474, 480, 519, 554, 573, 623, 639, 648, 696, 714, 745, 802, 815, 846, 877, 886, 890, 933, 973, 988, 996, 1022, 1030, 1040, 1070, 1072, 1081, 1086, 1089, 1103, 1107, 1122, 1133, 1164, 1174, 1179, 1186, 1207, 1214, 1261, 1270, 1272, 1289, 1302, 1311, 1318, 1333, 1347, 1356, 1358, 1381, 1382, 1385, 1392, 1415, 1419, 1431, 1446, 1464, 1484, 1484, 1490, 1491, 1494, 1500, 1503, 1505, 1506, 1509, 1513, 1519, 1624, 1756, 1765, 2951, 2956, 2969, 3006, 3019, 3034, 3040, 3043, 3044, 3057, 3068, 3073, 3080, 3081, 3086, 3086, 3089, 3101, 3117, 3119, 3122, 3127, 3127, 3144, 3602, 3740
Zero-point energy: 247.5 kcal/mol
Entropy at 298.15 K (vibrations below 60 cm^-1 counted as 60): 642.3 J/(mol K)
Rotational constants (GHz): 0.504, 0.221, 0.183

**C[C@@H]1[C@@H](S[C@H](C)C(=O)CN(C)C)CCC[C@@H]1C(N)=O, C14H26N2O2S**

Harmonic vibrations (cm^-1): 11, 18, 34, 46, 62, 70, 86, 117, 130, 140, 152, 173, 184, 210, 225, 235, 249, 258, 262, 282, 295, 302, 338, 355, 370, 396, 400, 418, 462, 470, 496, 506, 546, 560, 614, 639, 648, 695, 714, 745, 793, 813, 844, 877, 888, 901, 929, 969, 987, 1001, 1013, 1027, 1040, 1070, 1071, 1080, 1091, 1092, 1103, 1116, 1122, 1135, 1170, 1171, 1180, 1184, 1211, 1219, 1240, 1269, 1284, 1300, 1306, 1311, 1334, 1337, 1340, 1365, 1369, 1378, 1383, 1385, 1399, 1410, 1414, 1416, 1445, 1464, 1484, 1485, 1489, 1490, 1494, 1497, 1503, 1504, 1507, 1512, 1518, 1520, 1624, 1752, 1764, 2955, 2959, 2977, 3015, 3022, 3023, 3038, 3040, 3045, 3064, 3065, 3068, 3069, 3071, 3072, 3081, 3084, 3089, 3109, 3116, 3119, 3120, 3123, 3139, 3614, 3758
Zero-point energy: 247.5 kcal/mol
Entropy at 298.15 K (vibrations below 60 cm^-1 counted as 60): 643.8 J/(mol K)
Rotational constants (GHz): 0.559, 0.198, 0.178

**CNc1ccc(NC(=O)c2nonc2O)nn1, C8H8N6O3**

Harmonic vibrations (cm^-1): 27, 42, 72, 77, 116, 148, 171, 180, 199, 219, 248, 341, 344, 369, 382, 441, 451, 462, 537, 556, 607, 621, 647, 671, 687, 704, 738, 772, 797, 804, 849, 854, 896, 911, 950, 1001, 1044, 1050, 1083, 1134, 1157, 1172, 1176, 1230, 1276, 1290, 1335, 1368, 1389, 1455, 1488, 1497, 1504, 1513, 1539, 1555, 1602, 1616, 1641, 1660, 1732, 3039, 3117, 3154, 3192, 3252, 3565, 3598, 3653
Zero-point energy: 112.9 kcal/mol
Entropy at 298.15 K (vibrations below 60 cm^-1 counted as 60): 508.2 J/(mol K)
Rotational constants (GHz): 1.751, 0.182, 0.165

**CC(C)/C=C\O, C5H10O**

Harmonic vibrations (cm^-1): 20, 201, 229, 234, 264, 344, 408, 428, 570, 659, 767, 851, 927, 951, 954, 974, 1048, 1140, 1161, 1206, 1252, 1326, 1328, 1373, 1401, 1419, 1447, 1493, 1497, 1509, 1517, 1720, 2998, 3030, 3032, 3102, 3107, 3118, 3120, 3168, 3220, 3827
Zero-point energy: 89.1 kcal/mol
Entropy at 298.15 K (vibrations below 60 cm^-1 counted as 60): 349.1 J/(mol K)
Rotational constants (GHz): 5.974, 2.043, 1.869